## Bracelet cut from potassium bromide, K32Br32, computed

Root-mean-square spreads of the atoms along three axes (Å): as cut 6.6 × 6.3 × 1.7, relaxed 6.2 × 4.0 × 1.9

Energy released: 16.5 eV, ±2%

---

## Chair cut from silver chloride, Ag16Cl16

Root-mean-square spreads of the atoms along three axes (Å): as cut 4.2 × 3.4 × 2.2, relaxed 2.9 × 2.5 × 1.9

Energy released: 16.0 eV, ±2%

As cut (Å):
Ag -2.70 -2.70 -5.40
Cl -2.70 -2.72 -2.68
Ag -2.72 -2.68 -0.01
Cl -2.73 -2.71 2.69
Ag -2.73 -2.70 5.38
Cl -2.68 -2.69 8.08
Ag -2.74 0.02 2.66
Cl -2.73 0.07 5.42
Ag -2.68 0.05 8.07
Cl -2.69 2.72 2.72
Ag -2.69 2.71 5.41
Cl -2.68 2.69 8.11
Cl -2.71 5.40 -5.37
Ag -2.69 5.40 -2.72
Cl -2.69 5.41 -0.01
Ag -2.72 5.40 2.73
Cl -2.72 5.43 5.38
Ag -2.70 5.41 8.14
Ag -0.02 -2.71 2.75
Cl 0.04 0.03 2.72
Ag 0.02 2.71 2.71
Cl 0.02 5.42 2.69
Ag 2.69 -2.70 -5.36
Cl 2.69 -2.68 -2.67
Ag 2.74 -2.70 0.00
Cl 2.68 -2.69 2.68
Ag 2.69 -0.02 2.69
Cl 2.68 2.71 2.70
Cl 2.67 5.39 -5.41
Ag 2.71 5.39 -2.65
Cl 2.68 5.43 -0.02
Ag 2.69 5.44 2.71

Relaxed (Å):
Ag (-1.65, 1.56, -1.92); Cl (-3.50, -0.15, -1.47); Ag (-2.80, -1.85, 0.15); Cl (-2.85, -3.32, 2.14); Ag (-2.35, -0.82, 2.99); Cl (-0.62, -0.41, 4.88); Ag (-3.79, 0.81, 0.77); Cl (-4.20, 0.90, 3.18); Ag (-0.88, 1.68, 6.02); Cl (-2.06, 2.88, 0.63); Ag (-2.28, 2.52, 3.34); Cl (-1.27, 3.44, 7.56); Cl (-1.03, 3.83, -2.83); Ag (-0.88, 5.19, -0.86); Cl (-0.87, 6.66, 1.05); Ag (-2.40, 5.55, 2.47); Cl (-4.04, 4.72, 3.98); Ag (-2.62, 4.18, 5.79); Ag (-0.53, -3.19, 2.83); Cl (-0.44, -0.93, 1.02); Ag (0.12, 1.71, 0.97); Cl (-0.02, 3.46, 3.74); Ag (2.25, -0.52, -0.32); Cl (3.54, -2.59, -0.49); Ag (2.61, -2.81, 1.63); Cl (1.68, -3.05, 3.79); Ag (1.35, -0.40, 3.24); Cl (2.46, 1.18, 1.71); Cl (0.89, 0.81, -1.99); Ag (1.35, 3.09, -1.35); Cl (2.23, 4.99, -0.23); Ag (0.92, 4.43, 1.71)

---

## Skateboard cut from copper, Cu46

Root-mean-square spreads of the atoms along three axes (Å): as cut 4.0 × 3.1 × 1.8, relaxed 2.5 × 2.1 × 2.0

Energy released: 20.9 eV, error not measured

As cut (Å):
Cu (-5.38, -7.18, -1.79); Cu (-5.41, -5.39, -3.63); Cu (-5.39, -3.60, -1.80); Cu (-5.41, -1.80, -3.57); Cu (-5.37, -1.77, -0.03); Cu (-5.34, 0.02, 1.81); Cu (-5.40, 1.81, -3.61); Cu (-5.36, 1.75, 0.01); Cu (-5.38, 3.59, -1.77); Cu (-5.40, 5.37, -3.61); Cu (-3.60, -5.37, -1.76); Cu (-3.61, -3.61, -3.58); Cu (-3.59, -1.78, -1.79); Cu (-3.64, -1.80, 1.80); Cu (-3.57, 0.00, -0.01); Cu (-3.59, 1.84, -1.79); Cu (-3.61, 1.80, 1.83); Cu (-3.60, 3.60, -3.58); Cu (-3.59, 5.37, -1.79); Cu (-1.79, -1.75, -0.03); Cu (-1.76, -0.00, 1.81); Cu (-1.79, 1.82, -0.01); Cu (0.01, -1.79, 1.77); Cu (-0.02, 0.01, 0.00); Cu (0.03, 1.78, 1.77); Cu (1.78, -3.57, -1.78); Cu (1.80, -1.77, -0.01); Cu (1.78, 0.01, 1.83); Cu (1.82, 1.78, -0.02); Cu (1.82, 3.61, -1.76); Cu (3.60, -5.41, -1.80); Cu (3.63, -3.58, -3.60); Cu (3.58, -3.63, 0.02); Cu (3.60, -1.79, -1.80); Cu (3.58, -1.79, 1.78); Cu (3.57, -0.01, 0.02); Cu (3.56, 1.79, -1.79); Cu (3.62, 1.78, 1.76); Cu (3.59, 3.58, -3.58); Cu (3.56, 3.58, -0.01); Cu (3.59, 5.38, -1.80); Cu (5.42, -3.61, -1.78); Cu (5.38, -1.82, 0.01); Cu (5.38, -0.02, 1.79); Cu (5.36, 1.79, 0.00); Cu (5.38, 3.64, -1.80)

Relaxed (Å):
Cu -3.03 -4.63 -3.83
Cu -1.63 -2.72 -4.27
Cu -3.55 -2.49 -2.75
Cu -2.33 -0.42 -3.89
Cu -3.59 -1.81 -0.21
Cu -3.93 -0.48 2.04
Cu -3.86 -0.14 -2.04
Cu -3.72 0.87 0.13
Cu -3.36 2.98 -1.03
Cu -3.11 1.86 -3.26
Cu -1.57 -3.81 -2.14
Cu 0.08 -1.07 -3.84
Cu -1.70 -1.32 -1.67
Cu -2.63 -2.55 2.02
Cu -1.76 -0.60 0.84
Cu -1.82 1.21 -1.32
Cu -2.07 1.56 1.87
Cu -0.71 1.39 -3.67
Cu -1.47 3.54 -2.50
Cu -1.13 -3.00 0.17
Cu -1.93 -0.59 3.36
Cu -1.11 3.40 0.04
Cu -0.20 -2.17 2.38
Cu 0.32 -0.00 -1.71
Cu 0.11 2.73 2.27
Cu 0.50 -2.41 -1.52
Cu 0.63 -0.98 0.45
Cu 0.16 0.25 2.61
Cu -0.07 1.27 0.42
Cu 0.44 2.34 -1.68
Cu 0.39 -4.73 -1.10
Cu 0.61 -3.56 -3.54
Cu 1.35 -3.31 0.69
Cu 2.27 -1.24 -2.69
Cu 2.25 -1.27 2.12
Cu 2.44 0.79 -0.88
Cu 1.75 1.10 -3.34
Cu 2.12 1.22 1.59
Cu 0.80 3.44 -3.70
Cu 1.50 3.25 0.32
Cu 0.57 4.67 -1.48
Cu 2.50 -3.62 -1.78
Cu 2.83 -1.65 -0.34
Cu 4.06 0.03 0.85
Cu 3.80 2.44 0.25
Cu 2.65 3.12 -1.90

---

## Snake cut from zinc oxide, Zn10O10, heated, 1.5 ps at each temperature

temperature (K)  bonds left from before heating  pieces  outcome
300              100%                            1       bends but holds
700              100%                            1       bends but holds
1100             100%                            1       bends but holds
1600             90%                             1       bends but holds
2200             90%                             1       bends but holds

Relaxed (Å):
O -2.96 -1.03 0.51
Zn -1.84 0.28 0.09
O -0.77 1.57 -0.39
Zn 0.71 2.18 0.32
O 2.16 2.93 0.93
Zn 3.64 2.26 1.57
O 5.16 1.76 2.27
Zn 6.11 0.32 2.02
O 7.06 -1.14 1.87
Zn 8.64 -1.40 1.17
O 10.17 -1.78 0.42
Zn 11.81 -1.57 0.94
O 13.50 -1.39 1.40
Zn 14.31 -0.90 3.15
Zn 15.15 -1.59 0.52
O 16.14 -1.97 -0.96
O 16.01 -1.09 2.30
Zn 17.83 -1.80 -0.45
Zn 17.77 -1.14 2.03
O 19.06 -1.44 0.82